Deprotonation enthalpies (calculated, gas phase, 298.15 K, from a machine-learned potential, ±2 kJ/mol)

C#CPC:

| ion formed | atom | deprotonation enthalpy (kJ/mol) |
| --- | --- | --- |
| [C-]#CPC | C | 1550 |

CC(=O)Nc1cccc(O)c1:

| ion formed | atom | deprotonation enthalpy (kJ/mol) |
| --- | --- | --- |
| CC(=O)Nc1cccc([O-])c1 | O | 1445 |
| CC(=O)[N-]c1cccc(O)c1 | N | 1450 |
| [CH2-]C(=O)Nc1cccc(O)c1 | C | 1528 |

CSCC(C)(C)C(C)=O:

| ion formed | atom | deprotonation enthalpy (kJ/mol) |
| --- | --- | --- |
| [CH2-]C(=O)C(C)(C)CSC | C | 1508 |

O=C1CCCN1O:

| ion formed | atom | deprotonation enthalpy (kJ/mol) |
| --- | --- | --- |
| O=C1CCCN1[O-] | O | 1495 |
| O=C1[CH-]CCN1O | C | 1524 |

O=Cc1cc(CO)[nH]n1:

| ion formed | atom | deprotonation enthalpy (kJ/mol) |
| --- | --- | --- |
| O=Cc1cc(CO)[n-]n1 | N | 1394 |
| O=Cc1cc(C[O-])[nH]n1 | O | 1470 |